## Computed proton affinities of CN(C)C1CCC(=O)CC1 (isolated molecules, 298.15 K, from a machine-learned potential, ±0.5 kcal/mol)

| ion formed | atom | proton affinity (kcal/mol) |
| --- | --- | --- |
| C[NH+](C)C1CCC(=O)CC1 | N | 226.8 |